Conformers (calculated, isolated molecules, atoms numbered as in the SMILES, hydrogens last, from a machine-learned potential, ±0.4 kJ/mol)

COC(=O)CC(=O)O[C@@H](C)CSC:

| conformer | shape | energy above the lowest (kJ/mol) |
| --- | --- | --- |
| 1 | C1-O2-C3-O4 -4°; O2-C3-C5-C6 -82°; C3-C5-C6-O7 -2°; C5-C6-O8-C9 179°; C6-O8-C9-C10 158° | 0.00 |
| 2 | C1-O2-C3-O4 0°; O2-C3-C5-C6 167°; C3-C5-C6-O7 98°; C5-C6-O8-C9 169°; C6-O8-C9-C10 87° | 2.70 |
| 3 | C1-O2-C3-O4 -1°; O2-C3-C5-C6 171°; C3-C5-C6-O7 111°; C5-C6-O8-C9 174°; C6-O8-C9-C10 98° | 3.19 |
| 4 | C1-O2-C3-O4 2°; O2-C3-C5-C6 49°; C3-C5-C6-O7 -129°; C5-C6-O8-C9 -177°; C6-O8-C9-C10 82° | 3.42 |
| 5 | C1-O2-C3-O4 0°; O2-C3-C5-C6 -179°; C3-C5-C6-O7 96°; C5-C6-O8-C9 -179°; C6-O8-C9-C10 79° | 3.76 |

N#CC1(NC(=O)c2cc3ccncc3nn2)COC1:

| conformer | shape | energy above the lowest (kJ/mol) |
| --- | --- | --- |
| 1 | C2-C3-N4-C5 -69°; C3-N4-C5-O6 -4°; N4-C5-C7-C8 178° | 0.00 |
| 2 | C2-C3-N4-C5 44°; C3-N4-C5-O6 -162°; N4-C5-C7-C8 -161° | 23.71 |
| 3 | C2-C3-N4-C5 -48°; C3-N4-C5-O6 164°; N4-C5-C7-C8 165° | 23.85 |

O=C(Oc1ncns1)n1ncnn1:

| conformer | shape | energy above the lowest (kJ/mol) |
| --- | --- | --- |
| 1 | O1-C2-O3-C4 0°; C2-O3-C4-N5 -179°; O1-C2-N9-N10 1° | 0.00 |
| 2 | O1-C2-O3-C4 0°; C2-O3-C4-N5 180°; O1-C2-N9-N10 180° | 0.36 |
| 3 | O1-C2-O3-C4 8°; C2-O3-C4-N5 68°; O1-C2-N9-N10 1° | 12.65 |
| 4 | O1-C2-O3-C4 -8°; C2-O3-C4-N5 -71°; O1-C2-N9-N10 177° | 13.53 |
| 5 | O1-C2-O3-C4 125°; C2-O3-C4-N5 -18°; O1-C2-N9-N10 -14° | 19.67 |

C=CCSCCl:

| conformer | shape | energy above the lowest (kJ/mol) |
| --- | --- | --- |
| 1 | C1-C2-C3-S4 109°; C2-C3-S4-C5 -63°; C3-S4-C5-Cl6 -67° | 0.00 |
| 2 | C1-C2-C3-S4 115°; C2-C3-S4-C5 167°; C3-S4-C5-Cl6 -68° | 9.79 |
| 3 | C1-C2-C3-S4 -112°; C2-C3-S4-C5 -170°; C3-S4-C5-Cl6 -68° | 10.12 |
| 4 | C1-C2-C3-S4 -115°; C2-C3-S4-C5 -70°; C3-S4-C5-Cl6 -65° | 10.55 |
| 5 | C1-C2-C3-S4 -122°; C2-C3-S4-C5 57°; C3-S4-C5-Cl6 -91° | 10.99 |

COC(=O)CC(=O)SCc1ccc(C)cc1:

| conformer | shape | energy above the lowest (kJ/mol) |
| --- | --- | --- |
| 1 | C1-O2-C3-O4 0°; O2-C3-C5-C6 176°; C3-C5-C6-O7 87°; C5-C6-S8-C9 174°; C6-S8-C9-C10 -87° | 0.00 |
| 2 | C1-O2-C3-O4 4°; O2-C3-C5-C6 78°; C3-C5-C6-O7 7°; C5-C6-S8-C9 -179°; C6-S8-C9-C10 179° | 0.78 |
| 3 | C1-O2-C3-O4 3°; O2-C3-C5-C6 76°; C3-C5-C6-O7 12°; C5-C6-S8-C9 -177°; C6-S8-C9-C10 173° | 0.80 |
| 4 | C1-O2-C3-O4 3°; O2-C3-C5-C6 63°; C3-C5-C6-O7 38°; C5-C6-S8-C9 -177°; C6-S8-C9-C10 -170° | 0.96 |
| 5 | C1-O2-C3-O4 -1°; O2-C3-C5-C6 160°; C3-C5-C6-O7 -76°; C5-C6-S8-C9 -177°; C6-S8-C9-C10 -179° | 1.99 |

CC(C)[C@@H](O)CNCc1cccc([C@@H](N)CBr)n1:

| conformer | shape | energy above the lowest (kJ/mol) |
| --- | --- | --- |
| 1 | C1-C2-C4-O5 63°; C2-C4-O5-H27 163°; C2-C4-C6-N7 -179°; C4-C6-N7-C8 172°; C6-N7-C8-C9 170°; hydrogen bond O5-H···N7 2.20 Å | 0.00 |
| 2 | C1-C2-C4-O5 -178°; C2-C4-O5-H27 124°; C2-C4-C6-N7 -59°; C4-C6-N7-C8 -143°; C6-N7-C8-C9 67°; hydrogen bond O5-H···N18 1.94 Å | 1.51 |
| 3 | C1-C2-C4-O5 56°; C2-C4-O5-H27 -68°; C2-C4-C6-N7 -172°; C4-C6-N7-C8 -79°; C6-N7-C8-C9 65° | 9.67 |
| 4 | C1-C2-C4-O5 -73°; C2-C4-O5-H27 90°; C2-C4-C6-N7 -81°; C4-C6-N7-C8 -96°; C6-N7-C8-C9 123°; hydrogen bond O5-H···N18 1.85 Å | 11.74 |
| 5 | C1-C2-C4-O5 54°; C2-C4-O5-H27 58°; C2-C4-C6-N7 -176°; C4-C6-N7-C8 -94°; C6-N7-C8-C9 55° | 15.98 |